# Vibrations, calculated (gas phase, harmonic)

## CO[C@](O)(CC(F)F)Oc1ccccc1, C10H12F2O3

Harmonic vibrations (cm^-1): 35, 52, 63, 66, 115, 137, 153, 195, 244, 258, 314, 331, 343, 366, 388, 408, 421, 512, 524, 558, 594, 619, 657, 704, 709, 766, 796, 852, 880, 900, 925, 963, 989, 1003, 1016, 1019, 1048, 1097, 1100, 1122, 1149, 1165, 1172, 1188, 1191, 1213, 1243, 1260, 1294, 1318, 1327, 1356, 1401, 1410, 1449, 1475, 1486, 1492, 1499, 1522, 1529, 1634, 1649, 3055, 3096, 3122, 3138, 3156, 3168, 3186, 3193, 3204, 3213, 3234, 3824
Zero-point energy: 557.8 kJ/mol
Entropy at 298.15 K (vibrations below 60 cm^-1 counted as 60): 500.9 J/(mol K)
Rotational constants (GHz): 0.763, 0.479, 0.364

## C[Si](C)(C)[C@](N)(C#N)Cc1ccncc1, C11H17N3Si

Harmonic vibrations (cm^-1): 33, 41, 66, 72, 105, 131, 140, 157, 162, 165, 184, 190, 207, 226, 256, 270, 311, 317, 328, 386, 396, 470, 507, 560, 591, 637, 677, 687, 693, 706, 708, 762, 768, 770, 813, 832, 868, 870, 872, 882, 889, 906, 956, 982, 1005, 1009, 1046, 1093, 1111, 1152, 1226, 1240, 1248, 1270, 1288, 1293, 1299, 1302, 1353, 1375, 1447, 1458, 1462, 1463, 1468, 1473, 1479, 1483, 1531, 1609, 1647, 1661, 2253, 3028, 3030, 3032, 3053, 3108, 3110, 3112, 3114, 3115, 3119, 3124, 3170, 3176, 3191, 3198, 3479, 3571
Zero-point energy: 688.0 kJ/mol
Entropy at 298.15 K (vibrations below 60 cm^-1 counted as 60): 559.2 J/(mol K)
Rotational constants (GHz): 1.102, 0.312, 0.286

## CNC(=O)c1ccccc1, C8H9NO

Harmonic vibrations (cm^-1): 55, 86, 108, 150, 215, 292, 349, 410, 411, 456, 508, 625, 680, 702, 720, 812, 841, 864, 947, 996, 1012, 1016, 1029, 1055, 1100, 1156, 1174, 1176, 1188, 1200, 1308, 1330, 1351, 1457, 1480, 1491, 1514, 1528, 1565, 1629, 1652, 1735, 3046, 3122, 3157, 3179, 3187, 3198, 3207, 3215, 3665
Zero-point energy: 408.8 kJ/mol
Entropy at 298.15 K (vibrations below 60 cm^-1 counted as 60): 397.8 J/(mol K)
Rotational constants (GHz): 3.500, 0.822, 0.679